## Calculated deprotonation enthalpies (gas phase, 298.15 K, from a machine-learned potential, ±0.02 eV)

### O=C1CCC(S)CC1Cc1ccccc1

ion formed: atom | deprotonation enthalpy (eV)
O=C1CCC([S-])CC1Cc1ccccc1: S | 14.795
O=C1CCC(S)C[C-]1Cc1ccccc1: C | 15.380
O=C1[CH-]CC(S)CC1Cc1ccccc1: C | 15.501

### O=C1CCC(S)CC1Cl

O=C1CCC([S-])CC1Cl: S | 14.670
O=C1CCC(S)C[C-]1Cl: C | 15.317
O=C1[CH-]CC(S)CC1Cl: C | 15.404

### O=C1CCC(S)CC1S

O=C1CCC([S-])CC1S: S | 14.594
O=C1CCC(S)CC1[S-]: S | 14.611
O=C1CCC(S)C[C-]1S: C | 15.185

### O=C1CCC(S)CC1c1ccccc1

O=C1CCC([S-])CC1c1ccccc1: S | 14.766
O=C1CCC(S)C[C-]1c1ccccc1: C | 15.153
O=C1[CH-]CC(S)CC1c1ccccc1: C | 15.519

### O=C1CCC([N+](=O)[O-])CC1Br

O=C1CC[C-]([N+](=O)[O-])CC1Br: C | 14.877
O=C1CCC([N+](=O)[O-])C[C-]1Br: C | 14.983
O=C1[CH-]CC([N+](=O)[O-])CC1Br: C | 15.122

### O=C1CCC([N+](=O)[O-])CC1C(F)(F)F

O=C1CCC([N+](=O)[O-])C[C-]1C(F)(F)F: C | 14.727
O=C1CC[C-]([N+](=O)[O-])CC1C(F)(F)F: C | 14.835
O=C1[CH-]CC([N+](=O)[O-])CC1C(F)(F)F: C | 15.044

### O=C1CCC([N+](=O)[O-])CC1C1CC1

O=C1CC[C-]([N+](=O)[O-])CC1C1CC1: C | 15.116
O=C1CCC([N+](=O)[O-])C[C-]1C1CC1: C | 15.318
O=C1[CH-]CC([N+](=O)[O-])CC1C1CC1: C | 15.411

### O=C1CCC([N+](=O)[O-])CC1Cc1ccccc1

O=C1CC[C-]([N+](=O)[O-])CC1Cc1ccccc1: C | 14.987
O=C1CCC([N+](=O)[O-])C[C-]1Cc1ccccc1: C | 15.119
O=C1[CH-]CC([N+](=O)[O-])CC1Cc1ccccc1: C | 15.199